Bond strengths (calculated, gas phase, 298.15 K, ±2 kJ/mol)

**N#CC(O)(CCO)c1ccc(Cl)cc1**

| bond | radicals formed | bond dissociation enthalpy (kJ/mol) |
| --- | --- | --- |
| C-C | [C]#N + OCC[C](O)c1ccc(Cl)cc1 | 420 |
| C-O | N#C[C](CCO)c1ccc(Cl)cc1 + hydroxyl radical ([OH]) | 329 |
| C-C | N#C[C](O)c1ccc(Cl)cc1 + [CH2]CO | 300 |
| C-C | [CH2]C(O)(C#N)c1ccc(Cl)cc1 + [CH2]O | 385 |
| C-O | [CH2]CC(O)(C#N)c1ccc(Cl)cc1 + hydroxyl radical ([OH]) | 405 |
| C-C | N#C[C](O)CCO + Clc1cc[c]cc1 | 376 |
| C-Cl | N#CC(O)(CCO)c1cc[c]cc1 + chlorine atom ([Cl]) | 406 |
| O-H | N#CC([O])(CCO)c1ccc(Cl)cc1 + hydrogen atom ([H]) | 461 |
| C-H | N#CC(O)([CH]CO)c1ccc(Cl)cc1 + hydrogen atom ([H]) | 426 |
| C-H | N#CC(O)(C[CH]O)c1ccc(Cl)cc1 + hydrogen atom ([H]) | 400 |
| O-H | N#CC(O)(CC[O])c1ccc(Cl)cc1 + hydrogen atom ([H]) | 447 |
| C-H | N#CC(O)(CCO)c1[c]cc(Cl)cc1 + hydrogen atom ([H]) | 473 |
| C-H | N#CC(O)(CCO)c1c[c]c(Cl)cc1 + hydrogen atom ([H]) | 479 |

**N#CC(O)(CCl)CC(=O)O**

| bond | radicals formed | bond dissociation enthalpy (kJ/mol) |
| --- | --- | --- |
| C-C | [C]#N + O=C(O)C[C](O)CCl | 447 |
| C-O | N#C[C](CCl)CC(=O)O + hydroxyl radical ([OH]) | 365 |
| C-C | N#C[C](O)CC(=O)O + [CH2]Cl | 315 |
| C-Cl | [CH2]C(O)(C#N)CC(=O)O + chlorine atom ([Cl]) | 355 |
| C-C | N#C[C](O)CCl + [CH2]C(=O)O | 315 |
| C-C | [CH2]C(O)(C#N)CCl + O=[C]O | 396 |
| C-O | N#CC(O)(CCl)C[C]=O + hydroxyl radical ([OH]) | 467 |
| O-H | N#CC([O])(CCl)CC(=O)O + hydrogen atom ([H]) | 473 |
| C-H | N#CC(O)([CH]Cl)CC(=O)O + hydrogen atom ([H]) | 418 |
| C-H | N#CC(O)([CH]C(=O)O)CCl + hydrogen atom ([H]) | 413 |
| O-H | N#CC(O)(CCl)CC([O])=O + hydrogen atom ([H]) | 475 |